Conformers (calculated, isolated molecules, atoms numbered as in the SMILES, hydrogens last, from a machine-learned potential, ±0.4 kJ/mol)

**C=C[C@@H](CCl)S/C=C\c1ccc(F)cc1**

conformer: shape | relative energy (kJ/mol)
- 1: C1-C2-C3-C4 125°; C2-C3-C4-Cl5 -69°; C2-C3-S6-C7 169°; C3-S6-C7-C8 159°; C7-C8-C9-C10 24° | 0.00
- 2: C1-C2-C3-C4 127°; C2-C3-C4-Cl5 -68°; C2-C3-S6-C7 170°; C3-S6-C7-C8 155°; C7-C8-C9-C10 -153° | 0.08
- 3: C1-C2-C3-C4 123°; C2-C3-C4-Cl5 -69°; C2-C3-S6-C7 165°; C3-S6-C7-C8 -178°; C7-C8-C9-C10 166° | 1.70
- 4: C1-C2-C3-C4 122°; C2-C3-C4-Cl5 61°; C2-C3-S6-C7 68°; C3-S6-C7-C8 -172°; C7-C8-C9-C10 160° | 2.41
- 5: C1-C2-C3-C4 123°; C2-C3-C4-Cl5 -61°; C2-C3-S6-C7 -64°; C3-S6-C7-C8 -157°; C7-C8-C9-C10 153° | 4.94

**C=C[C@@H](CCl)S/C=C/c1ccc(N)cc1**

- 1: C1-C2-C3-C4 131°; C2-C3-C4-Cl5 -64°; C2-C3-S6-C7 63°; C3-S6-C7-C8 137°; C7-C8-C9-C10 -12° | 0.00
- 2: C1-C2-C3-C4 124°; C2-C3-C4-Cl5 -68°; C2-C3-S6-C7 173°; C3-S6-C7-C8 139°; C7-C8-C9-C10 170° | 0.35
- 3: C1-C2-C3-C4 124°; C2-C3-C4-Cl5 61°; C2-C3-S6-C7 68°; C3-S6-C7-C8 139°; C7-C8-C9-C10 -13° | 2.86
- 4: C1-C2-C3-C4 -9°; C2-C3-C4-Cl5 -67°; C2-C3-S6-C7 -53°; C3-S6-C7-C8 142°; C7-C8-C9-C10 170° | 4.51
- 5: C1-C2-C3-C4 -9°; C2-C3-C4-Cl5 -70°; C2-C3-S6-C7 154°; C3-S6-C7-C8 -142°; C7-C8-C9-C10 12° | 5.29

**C=C[C@@H](CCl)S/C=C/c1ccccc1**

- 1: C1-C2-C3-C4 129°; C2-C3-C4-Cl5 -65°; C2-C3-S6-C7 62°; C3-S6-C7-C8 145°; C7-C8-C9-C10 169° | 0.00
- 2: C1-C2-C3-C4 126°; C2-C3-C4-Cl5 -67°; C2-C3-S6-C7 172°; C3-S6-C7-C8 143°; C7-C8-C9-C10 -14° | 0.76
- 3: C1-C2-C3-C4 -13°; C2-C3-C4-Cl5 -169°; C2-C3-S6-C7 -64°; C3-S6-C7-C8 -140°; C7-C8-C9-C10 -168° | 2.46
- 4: C1-C2-C3-C4 -6°; C2-C3-C4-Cl5 -68°; C2-C3-S6-C7 -55°; C3-S6-C7-C8 176°; C7-C8-C9-C10 164° | 3.92

**C=C[C@@H](CCl)S/C=C/c1ccco1**

- 1: C1-C2-C3-C4 130°; C2-C3-C4-Cl5 -64°; C2-C3-S6-C7 66°; C3-S6-C7-C8 145°; C7-C8-C9-C10 179° | 0.00
- 2: C1-C2-C3-C4 128°; C2-C3-C4-Cl5 -66°; C2-C3-S6-C7 64°; C3-S6-C7-C8 -145°; C7-C8-C9-C10 -178° | 1.49
- 3: C1-C2-C3-C4 125°; C2-C3-C4-Cl5 -175°; C2-C3-S6-C7 61°; C3-S6-C7-C8 151°; C7-C8-C9-C10 179° | 2.88
- 4: C1-C2-C3-C4 130°; C2-C3-C4-Cl5 -64°; C2-C3-S6-C7 64°; C3-S6-C7-C8 146°; C7-C8-C9-C10 -8° | 5.39
- 5: C1-C2-C3-C4 113°; C2-C3-C4-Cl5 179°; C2-C3-S6-C7 -78°; C3-S6-C7-C8 130°; C7-C8-C9-C10 -179° | 7.93

**C=C[C@@H](CCl)S/C=C\c1ccco1**

- 1: C1-C2-C3-C4 126°; C2-C3-C4-Cl5 -65°; C2-C3-S6-C7 63°; C3-S6-C7-C8 169°; C7-C8-C9-C10 5° | 0.00
- 2: C1-C2-C3-C4 -7°; C2-C3-C4-Cl5 -70°; C2-C3-S6-C7 159°; C3-S6-C7-C8 167°; C7-C8-C9-C10 3° | 1.42
- 3: C1-C2-C3-C4 126°; C2-C3-C4-Cl5 -64°; C2-C3-S6-C7 64°; C3-S6-C7-C8 176°; C7-C8-C9-C10 -179° | 1.73
- 4: C1-C2-C3-C4 122°; C2-C3-C4-Cl5 61°; C2-C3-S6-C7 68°; C3-S6-C7-C8 169°; C7-C8-C9-C10 4° | 1.92
- 5: C1-C2-C3-C4 121°; C2-C3-C4-Cl5 61°; C2-C3-S6-C7 67°; C3-S6-C7-C8 173°; C7-C8-C9-C10 -178° | 4.45

**C=C[C@@H](CF)S/C=C/C(=O)O**

- 1: C1-C2-C3-C4 -7°; C2-C3-C4-F5 -63°; C2-C3-S6-C7 -57°; C3-S6-C7-C8 -168°; C7-C8-C9-O10 -1° | 0.00
- 2: C1-C2-C3-C4 125°; C2-C3-C4-F5 60°; C2-C3-S6-C7 66°; C3-S6-C7-C8 175°; C7-C8-C9-O10 1° | 1.32
- 3: C1-C2-C3-C4 123°; C2-C3-C4-F5 -65°; C2-C3-S6-C7 167°; C3-S6-C7-C8 173°; C7-C8-C9-O10 1° | 3.23
- 4: C1-C2-C3-C4 -11°; C2-C3-C4-F5 -172°; C2-C3-S6-C7 -58°; C3-S6-C7-C8 -172°; C7-C8-C9-O10 -1° | 3.27
- 5: C1-C2-C3-C4 125°; C2-C3-C4-F5 -64°; C2-C3-S6-C7 60°; C3-S6-C7-C8 175°; C7-C8-C9-O10 -179° | 3.88